Conformers (computed, gas phase, atoms numbered as in the SMILES, hydrogens last, ±0.4 kJ/mol):

O=S(=O)(NC1C[C@H]2CCC[C@@H]2C1)c1ncon1:

conformer	shape	ΔE (kJ/mol)
1	O1-S2-N4-C5 -44°; S2-N4-C5-C6 148°; O1-S2-C13-N14 177°	0.0
2	O1-S2-N4-C5 -35°; S2-N4-C5-C6 -121°; O1-S2-C13-N14 -60°	2.3
3	O1-S2-N4-C5 -177°; S2-N4-C5-C6 -102°; O1-S2-C13-N14 179°	2.9
4	O1-S2-N4-C5 -47°; S2-N4-C5-C6 -163°; O1-S2-C13-N14 167°	3.1
5	O1-S2-N4-C5 -41°; S2-N4-C5-C6 -160°; O1-S2-C13-N14 -57°	3.1

O=S(=O)(N[C@@H]1C[C@@H]2CCC[C@@H]2C1)c1ncon1:

conformer	shape	ΔE (kJ/mol)
1	O1-S2-N4-C5 -40°; S2-N4-C5-C6 -78°; O1-S2-C13-N14 166°	0.0
2	O1-S2-N4-C5 -39°; S2-N4-C5-C6 -151°; O1-S2-C13-N14 -59°	1.5
3	O1-S2-N4-C5 -30°; S2-N4-C5-C6 -83°; O1-S2-C13-N14 -52°	3.4
4	O1-S2-N4-C5 -40°; S2-N4-C5-C6 -81°; O1-S2-C13-N14 168°	5.0
5	O1-S2-N4-C5 41°; S2-N4-C5-C6 -94°; O1-S2-C13-N14 60°	6.8

O=S(=O)(NC1C[C@H]2CCCC[C@@H]2C1)[C@@H](Cl)Cc1cnccn1:

conformer	shape	ΔE (kJ/mol)
1	O1-S2-N4-C5 -40°; S2-N4-C5-C6 -91°; O1-S2-C14-Cl15 171°; S2-C14-C16-C17 172°; C14-C16-C17-C18 128°; C6 on C7 equatorial; C13 on C12 equatorial	0.0
2	O1-S2-N4-C5 9°; S2-N4-C5-C6 160°; O1-S2-C14-Cl15 -60°; S2-C14-C16-C17 173°; C14-C16-C17-C18 120°; C6 on C7 equatorial; C13 on C12 equatorial	3.7
3	O1-S2-N4-C5 -172°; S2-N4-C5-C6 151°; O1-S2-C14-Cl15 -60°; S2-C14-C16-C17 71°; C14-C16-C17-C18 -121°; C6 on C7 equatorial; C13 on C12 equatorial	3.8
4	O1-S2-N4-C5 179°; S2-N4-C5-C6 65°; O1-S2-C14-Cl15 165°; S2-C14-C16-C17 54°; C14-C16-C17-C18 82°; C6 on C7 equatorial; C13 on C12 equatorial; hydrogen bond N4-H···N22 2.15 Å	10.5
5	O1-S2-N4-C5 -119°; S2-N4-C5-C6 71°; O1-S2-C14-Cl15 53°; S2-C14-C16-C17 73°; C14-C16-C17-C18 -124°; C6 on C7 equatorial; C13 on C12 equatorial	11.5

O=S(=O)(N[C@@H]1C[C@@H]2CCCC[C@@H]2C1)[C@H](Cl)Cc1cnccn1:

conformer	shape	ΔE (kJ/mol)
1	O1-S2-N4-C5 -10°; S2-N4-C5-C6 -158°; O1-S2-C14-Cl15 59°; S2-C14-C16-C17 -173°; C14-C16-C17-C18 -127°; C6 on C7 equatorial; C13 on C12 axial	0.0
2	O1-S2-N4-C5 10°; S2-N4-C5-C6 -77°; O1-S2-C14-Cl15 -57°; S2-C14-C16-C17 -173°; C14-C16-C17-C18 -121°; C6 on C7 equatorial; C13 on C12 axial	1.0
3	O1-S2-N4-C5 150°; S2-N4-C5-C6 -104°; O1-S2-C14-Cl15 171°; S2-C14-C16-C17 -175°; C14-C16-C17-C18 -124°; C6 on C7 axial; C13 on C12 equatorial	1.8
4	O1-S2-N4-C5 39°; S2-N4-C5-C6 -85°; O1-S2-C14-Cl15 -32°; S2-C14-C16-C17 -55°; C14-C16-C17-C18 -83°; C6 on C7 equatorial; C13 on C12 axial; hydrogen bond N4-H···N22 2.11 Å	4.2
5	O1-S2-N4-C5 40°; S2-N4-C5-C6 65°; O1-S2-C14-Cl15 -169°; S2-C14-C16-C17 -171°; C14-C16-C17-C18 -127°; C6 on C7 equatorial; C13 on C12 axial	5.7

O=S(=O)(N[C@H]1C[C@H]2CCCO[C@@H]21)c1cccc2ncsc12:

conformer	shape	ΔE (kJ/mol)
1	O1-S2-N4-C5 -54°; S2-N4-C5-C6 168°; O1-S2-C13-C14 -166°; C6 on C7 equatorial; C5 on C12 equatorial	0.0
2	O1-S2-N4-C5 171°; S2-N4-C5-C6 68°; O1-S2-C13-C14 146°; C6 on C7 equatorial; C5 on C12 equatorial	6.0
3	O1-S2-N4-C5 -54°; S2-N4-C5-C6 73°; O1-S2-C13-C14 -165°; C6 on C7 equatorial; C5 on C12 equatorial	6.5
4	O1-S2-N4-C5 -168°; S2-N4-C5-C6 180°; O1-S2-C13-C14 129°; C6 on C7 equatorial; C5 on C12 equatorial	8.2
5	O1-S2-N4-C5 163°; S2-N4-C5-C6 73°; O1-S2-C13-C14 -134°; C6 on C7 equatorial; C5 on C12 equatorial	8.5

O=S(=O)(N[C@H]1C[C@@H]2CCCO[C@H]21)c1cccc2ncsc12:

conformer	shape	ΔE (kJ/mol)
1	O1-S2-N4-C5 177°; S2-N4-C5-C6 89°; O1-S2-C13-C14 146°; C6 on C7 equatorial; C5 on C12 equatorial	0.0
2	O1-S2-N4-C5 174°; S2-N4-C5-C6 87°; O1-S2-C13-C14 -27°; C6 on C7 equatorial; C5 on C12 equatorial	0.7
3	O1-S2-N4-C5 27°; S2-N4-C5-C6 87°; O1-S2-C13-C14 5°; C6 on C7 equatorial; C5 on C12 equatorial	2.3
4	O1-S2-N4-C5 159°; S2-N4-C5-C6 83°; O1-S2-C13-C14 -128°; C6 on C7 equatorial; C5 on C12 equatorial	2.3
5	O1-S2-N4-C5 -49°; S2-N4-C5-C6 166°; O1-S2-C13-C14 -158°; C6 on C7 equatorial; C5 on C12 equatorial	3.8